**Reaction energies (calculated, gas phase, 298.15 K, machine-learned potential, ±0.9 kcal/mol)**

reaction,type,ΔH (kcal/mol),ΔG (kcal/mol)
C[Si](C)(C)CC(=O)C(=O)C[N+](=O)[O-] + 3 [H][H] → C[Si](C)(C)CC(=O)C(=O)CN + 2 O,reduction of the nitro group with hydrogen,-107.0,-104.4
C[Si](C)(C)CC(=O)C(=O)C[N+](=O)[O-] + CN → CN=C(C[Si](C)(C)C)C(=O)C[N+](=O)[O-] + O,imine formation with methylamine,-4.5,-3.2
Cc1ccc(CC(=O)C(=O)CC(C)C)cc1 + C#N → Cc1ccc(CC(=O)C(O)(C#N)CC(C)C)cc1,addition of hydrogen cyanide to the carbonyl group,-10.3,1.3
Cc1ccc(CC(=O)C(=O)CC(C)C)cc1 + CN → CN=C(Cc1ccc(C)cc1)C(=O)CC(C)C + O,imine formation with methylamine,-3.1,-1.7